Geometry (computed, gas phase, Å, at the energy minimum)

33
C11H20ClN
C -0.1954 -1.3838 1.3925
H 3.1922 -0.1069 -0.7668
H 2.9448 2.5170 -1.5118
H -0.0769 -2.1553 0.6272
C 2.1997 -0.5147 1.1240
H -1.6093 0.7166 -2.2804
H 1.2242 2.6542 -1.8512
C -2.5685 -1.3173 0.3654
C 2.0120 1.9580 -1.5723
N 1.7373 1.3500 -0.2882
C -1.6785 -1.0274 1.5665
H 2.6088 -0.3907 2.1249
H 0.1677 -1.8316 2.3195
H 3.6589 1.0286 0.5047
H -2.7990 1.1167 -1.0683
Cl -2.8656 -3.1025 0.2972
H -1.1171 1.5782 0.5820
C -2.0445 -0.9019 -0.9982
C 2.8244 0.4521 0.1074
H -1.7748 0.0336 1.8053
H -2.0988 -1.5669 2.4141
H -2.7556 -1.2630 -1.7418
H 2.1137 1.2052 -2.3709
H 0.5004 0.5800 1.8395
H 2.3718 -1.5491 0.8250
C -0.7566 1.3079 -0.4107
H -1.1138 -1.4359 -1.1901
C -1.8489 0.5989 -1.2209
H 0.6072 -0.2389 -1.0740
C 0.5384 0.5120 -0.2629
C 0.7001 -0.1900 1.0879
H -0.5433 2.2541 -0.9076
H -3.5549 -0.8872 0.5333
SMILES: CN1CC[C@@H]2CC[C@H](Cl)CCC[C@H]21